## Reaction enthalpies from bond strengths, calculated (isolated molecules, 298.15 K, bond dissociation enthalpies in kcal/mol, ±0.6 kcal/mol)

CS(=O)(=O)C1CC(=O)N(Cl)C1 + chloromethane, CCl -> methane, C + O=C1CC(S(=O)(=O)CCl)CN1Cl
Broken: H-C in CS(=O)(=O)C1CC(=O)N(Cl)C1 104.7, C-Cl in chloromethane, CCl 83.6
Formed: H-C in methane, C 104.7, C-Cl in O=C1CC(S(=O)(=O)CCl)CN1Cl 81.7
ΔH = 188.3 - 186.4 = 1.9 kcal/mol